**Conformers, calculated (isolated molecules, atoms numbered as in the SMILES, hydrogens last, ±0.4 kJ/mol)**

C=C[C@@H](O/C=C\C1CC1)[S@](C)=O:

{"conformer": "1", "shape": "C1-C2-C3-O4 -3°; C2-C3-O4-C5 -166°; C3-O4-C5-C6 -170°; C5-C6-C7-C8 145°; C2-C3-S10-C11 -81°", "energy_above_the_lowest_kj_per_mol": 0.00}
{"conformer": "2", "shape": "C1-C2-C3-O4 162°; C2-C3-O4-C5 -162°; C3-O4-C5-C6 174°; C5-C6-C7-C8 142°; C2-C3-S10-C11 -70°", "energy_above_the_lowest_kj_per_mol": 3.83}
{"conformer": "3", "shape": "C1-C2-C3-O4 5°; C2-C3-O4-C5 -129°; C3-O4-C5-C6 -154°; C5-C6-C7-C8 -144°; C2-C3-S10-C11 172°", "energy_above_the_lowest_kj_per_mol": 4.07}
{"conformer": "4", "shape": "C1-C2-C3-O4 -4°; C2-C3-O4-C5 -161°; C3-O4-C5-C6 174°; C5-C6-C7-C8 -120°; C2-C3-S10-C11 -77°", "energy_above_the_lowest_kj_per_mol": 5.81}

C=C[C@@H](S/C=C/OC(F)(F)F)c1ccccc1:

{"conformer": "1", "shape": "C1-C2-C3-S4 110°; C2-C3-S4-C5 -61°; C3-S4-C5-C6 -123°; C5-C6-O7-C8 -170°; C6-O7-C8-F9 179°", "energy_above_the_lowest_kj_per_mol": 0.00}
{"conformer": "2", "shape": "C1-C2-C3-S4 105°; C2-C3-S4-C5 -69°; C3-S4-C5-C6 104°; C5-C6-O7-C8 169°; C6-O7-C8-F9 -60°", "energy_above_the_lowest_kj_per_mol": 1.66}
{"conformer": "3", "shape": "C1-C2-C3-S4 6°; C2-C3-S4-C5 71°; C3-S4-C5-C6 98°; C5-C6-O7-C8 -177°; C6-O7-C8-F9 -178°", "energy_above_the_lowest_kj_per_mol": 1.91}
{"conformer": "4", "shape": "C1-C2-C3-S4 119°; C2-C3-S4-C5 67°; C3-S4-C5-C6 90°; C5-C6-O7-C8 179°; C6-O7-C8-F9 180°", "energy_above_the_lowest_kj_per_mol": 4.42}

C=C[C@@H](S/C=C\OC(F)(F)F)c1ccccc1:

{"conformer": "1", "shape": "C1-C2-C3-S4 115°; C2-C3-S4-C5 -60°; C3-S4-C5-C6 -164°; C5-C6-O7-C8 164°; C6-O7-C8-F9 180°", "energy_above_the_lowest_kj_per_mol": 0.00}
{"conformer": "2", "shape": "C1-C2-C3-S4 115°; C2-C3-S4-C5 -59°; C3-S4-C5-C6 -172°; C5-C6-O7-C8 -162°; C6-O7-C8-F9 -59°", "energy_above_the_lowest_kj_per_mol": 0.50}
{"conformer": "3", "shape": "C1-C2-C3-S4 -127°; C2-C3-S4-C5 -172°; C3-S4-C5-C6 174°; C5-C6-O7-C8 -165°; C6-O7-C8-F9 62°", "energy_above_the_lowest_kj_per_mol": 1.59}
{"conformer": "4", "shape": "C1-C2-C3-S4 109°; C2-C3-S4-C5 174°; C3-S4-C5-C6 178°; C5-C6-O7-C8 163°; C6-O7-C8-F9 -179°", "energy_above_the_lowest_kj_per_mol": 2.45}
{"conformer": "5", "shape": "C1-C2-C3-S4 111°; C2-C3-S4-C5 174°; C3-S4-C5-C6 -177°; C5-C6-O7-C8 171°; C6-O7-C8-F9 -179°", "energy_above_the_lowest_kj_per_mol": 2.61}

NCn1ccnc1C(F)(F)F:

{"conformer": "1", "shape": "H12-N1-C2-N3 63°; N1-C2-N3-C4 87°; N6-C7-C8-F9 116°", "energy_above_the_lowest_kj_per_mol": 0.00}
{"conformer": "2", "shape": "H12-N1-C2-N3 77°; N1-C2-N3-C4 78°; N6-C7-C8-F9 -7°", "energy_above_the_lowest_kj_per_mol": 7.90}
{"conformer": "3", "shape": "H12-N1-C2-N3 156°; N1-C2-N3-C4 112°; N6-C7-C8-F9 150°", "energy_above_the_lowest_kj_per_mol": 14.82}

COC(=O)c1snc(N)c1Br:

{"conformer": "1", "shape": "C1-O2-C3-O4 0°; O2-C3-C5-S6 -1°; N7-C8-N9-H15 -158°", "energy_above_the_lowest_kj_per_mol": 0.00}
{"conformer": "2", "shape": "C1-O2-C3-O4 0°; O2-C3-C5-S6 -179°; N7-C8-N9-H15 -20°", "energy_above_the_lowest_kj_per_mol": 2.76}

CC(=O)c1cccc(CCCc2ccccc2)c1:

{"conformer": "1", "shape": "C1-C2-C4-C5 179°; C7-C8-C9-C10 66°; C8-C9-C10-C11 57°; C9-C10-C11-C12 57°; C10-C11-C12-C13 56°", "energy_above_the_lowest_kj_per_mol": 0.00}
{"conformer": "2", "shape": "C1-C2-C4-C5 -3°; C7-C8-C9-C10 -117°; C8-C9-C10-C11 61°; C9-C10-C11-C12 60°; C10-C11-C12-C13 61°", "energy_above_the_lowest_kj_per_mol": 1.97}
{"conformer": "3", "shape": "C1-C2-C4-C5 -180°; C7-C8-C9-C10 124°; C8-C9-C10-C11 -58°; C9-C10-C11-C12 81°; C10-C11-C12-C13 66°", "energy_above_the_lowest_kj_per_mol": 1.98}
{"conformer": "4", "shape": "C1-C2-C4-C5 -178°; C7-C8-C9-C10 117°; C8-C9-C10-C11 -61°; C9-C10-C11-C12 -60°; C10-C11-C12-C13 118°", "energy_above_the_lowest_kj_per_mol": 2.69}
{"conformer": "5", "shape": "C1-C2-C4-C5 -179°; C7-C8-C9-C10 -119°; C8-C9-C10-C11 59°; C9-C10-C11-C12 60°; C10-C11-C12-C13 -114°", "energy_above_the_lowest_kj_per_mol": 2.75}